Geometry, computed (isolated molecules, Å, at the energy minimum)

**OC/C=C/[C@@H]1CCCCN[C@H]2CCCC[C@H]12, C14H25NO**

Rotational constants (GHz): 0.621, 0.372, 0.271

41
C14H25NO
H 0.985 -3.673 -2.191
C -0.725 2.348 -1.747
H -0.970 0.590 -2.976
C -0.772 -0.162 -1.005
H 0.729 1.660 2.549
C -0.780 -2.563 -1.763
C 1.126 2.720 0.020
C 0.491 3.153 -1.295
H -0.278 -4.650 -0.429
H 0.642 0.794 -2.326
C -0.416 0.882 -2.081
H -0.409 -4.128 -3.175
O -0.445 -4.922 -1.334
H -1.519 2.413 -0.997
H 0.960 -1.468 -1.410
H -0.982 1.178 0.655
C 0.987 0.372 0.835
C -0.128 -1.460 -1.390
H -1.857 -0.309 -1.052
H -1.866 -2.579 -1.758
C 1.155 0.676 2.330
C -0.098 -3.826 -2.176
H -1.480 -1.233 3.478
C -0.994 -0.473 2.865
H -1.123 2.832 -2.640
C 0.482 -0.362 3.217
H 0.206 4.205 -1.200
H -1.491 0.478 3.082
H 0.397 2.836 0.827
C -1.158 -0.809 1.389
H -0.722 -1.794 1.197
H 1.478 -0.589 0.644
H 1.940 3.411 0.250
H 1.252 3.099 -2.078
H 0.613 -0.103 4.269
H -2.216 -0.883 1.129
H 0.960 -1.335 3.067
N 1.658 1.351 -0.023
H 2.224 0.737 2.552
C -0.490 0.217 0.466
H 2.636 1.367 0.227

**CC#C[C@@H](F)CP(C)C, C7H12FP**

Rotational constants (GHz): 1.700, 0.835, 0.594

21
C7H12FP
F -2.797 0.832 -1.060
H -0.475 3.420 2.552
H 1.999 0.246 -0.625
H -0.256 0.458 -1.655
H 1.330 0.096 1.012
H 0.518 -2.789 -2.567
C 1.691 -0.458 0.149
P 0.382 -1.597 -0.453
C -1.396 0.897 0.795
C -0.791 -0.400 -1.242
H -2.441 -0.772 0.082
H 2.553 -1.050 0.454
C -0.977 1.560 1.711
H 0.558 2.082 3.052
C -1.887 0.081 -0.313
H 2.072 -2.771 -1.737
C 1.203 -2.167 -1.994
H -1.274 -0.930 -2.065
H 1.527 -1.329 -2.614
C -0.466 2.364 2.815
H -1.074 2.227 3.707

**NC/C=C/[C@@H](N)C=O, C5H10N2O**

Rotational constants (GHz): 5.738, 0.789, 0.724

18
C5H10N2O
H 1.046 -2.997 0.579
H -1.673 -2.471 -0.333
H -0.160 1.544 1.268
N 0.049 -3.162 0.582
H 2.146 1.763 0.848
H -1.783 2.147 -0.569
N 1.558 2.079 0.092
H 1.555 3.091 0.069
H -0.242 -2.187 -1.319
C -0.486 -0.825 0.290
C -0.754 2.529 -0.459
O -0.448 3.631 -0.839
C 0.207 1.581 0.230
H 0.474 0.077 -1.350
H -0.097 -4.104 0.245
H -0.847 -0.701 1.306
C -0.618 -2.196 -0.291
C 0.074 0.202 -0.349

**CC(C)C/C(CO)=N/O, C6H13NO2**

Rotational constants (GHz): 2.662, 0.930, 0.864

22
C6H13NO2
H -0.202 -1.771 0.573
C -0.466 -0.019 2.690
H 0.511 -0.181 3.145
H -2.234 1.334 1.110
H -1.062 -0.921 2.841
C 0.389 -0.856 0.497
O 0.376 -0.893 -3.125
H 1.344 -1.032 1.000
H -2.322 -0.366 0.642
H 0.253 1.202 1.089
N 0.044 -1.295 -1.806
H -0.119 -1.519 -3.656
O 0.918 1.585 -2.032
H 0.551 1.184 -2.825
C -1.712 0.537 0.582
H -0.956 0.798 3.219
H -1.630 0.820 -0.466
C -0.343 0.292 1.204
H 2.018 0.996 -0.450
H 2.399 0.130 -1.943
C 1.587 0.547 -1.341
C 0.656 -0.573 -0.947

**CC(C)C/C(CO)=N\O, C6H13NO2**

Rotational constants (GHz): 2.284, 1.025, 0.818

22
C6H13NO2
C -0.887 -1.624 -1.857
H 0.630 3.236 -1.193
H -2.663 -0.986 0.117
C 1.256 0.496 1.941
O 1.371 1.625 2.765
H -1.134 0.417 -1.266
H 1.269 -0.101 -1.362
C -1.623 -0.828 0.403
H -1.924 -1.775 -2.154
H -0.308 -1.393 -2.751
H 1.091 -1.229 -0.015
H 0.481 -0.168 2.336
C 0.701 -0.306 -0.453
O 0.597 2.279 -1.132
H 2.193 -0.073 1.944
H -1.271 -1.739 0.892
C 0.926 0.815 0.512
H 1.303 2.393 2.187
H -0.516 -2.566 -1.448
H -1.599 -0.018 1.132
N 0.881 2.057 0.225
C -0.775 -0.513 -0.822